## Conformers (calculated, gas phase, atoms numbered as in the SMILES, hydrogens last, ±0.1 kcal/mol)

### c1cnc2c(c1)CCOCC2

conformer: shape | relative energy (kcal/mol)
- 1: differs in other angles | 0.00
- 2: differs in other angles | 3.48

### c1cnc2c(c1)CCOCCC2

- 1: differs in other angles | 0.00
- 2: differs in other angles | 5.15
- 3: differs in other angles | 6.26